**Bond dissociation enthalpies (calculated, gas phase, 298.15 K, ±0.5 kcal/mol)**

C=CCOCOCS:

| bond | radicals formed | bond dissociation enthalpy (kcal/mol) |
| --- | --- | --- |
| C-O | allyl radical ([CH2]C=C) + [O]COCS | 69.5 |
| C-S | [CH2]OCOCC=C + sulfanyl radical ([SH]) | 73.0 |
| C-O | C=CCOC[O] + [CH2]S | 79.4 |
| C-H | C=C[CH]OCOCS + hydrogen atom ([H]) | 81.2 |
| S-H | C=CCOCOC[S] + hydrogen atom ([H]) | 87.1 |
| C-O | [CH2]OCC=C + [O]CS | 88.9 |
| C-O | C=CC[O] + [CH2]OCS | 89.8 |
| C-H | C=CCOCO[CH]S + hydrogen atom ([H]) | 94.7 |
| C-C | vinyl radical ([CH]=C) + [CH2]OCOCS | 97.5 |
| C-H | C=CCO[CH]OCS + hydrogen atom ([H]) | 98.2 |
| C-H | C=[C]COCOCS + hydrogen atom ([H]) | 108.8 |
| C-H | [CH]=CCOCOCS + hydrogen atom ([H]) | 111.9 |

C=CCOCOCc1ccco1:

| bond | radicals formed | bond dissociation enthalpy (kcal/mol) |
| --- | --- | --- |
| C-O | C=CCOC[O] + [CH2]c1ccco1 | 68.7 |
| C-O | allyl radical ([CH2]C=C) + [O]COCc1ccco1 | 70.0 |
| C-H | C=C[CH]OCOCc1ccco1 + hydrogen atom ([H]) | 80.9 |
| C-H | C=CCOCO[CH]c1ccco1 + hydrogen atom ([H]) | 85.5 |
| C-O | C=CC[O] + [CH2]OCc1ccco1 | 89.8 |
| C-O | [CH2]OCC=C + [O]Cc1ccco1 | 90.1 |
| C-C | vinyl radical ([CH]=C) + [CH2]OCOCc1ccco1 | 97.6 |
| C-H | C=CCO[CH]OCc1ccco1 + hydrogen atom ([H]) | 98.8 |
| C-C | [CH2]OCOCC=C + [c]1ccco1 | 108.7 |
| C-H | C=[C]COCOCc1ccco1 + hydrogen atom ([H]) | 109.6 |
| C-H | [CH]=CCOCOCc1ccco1 + hydrogen atom ([H]) | 112.1 |
| C-H | C=CCOCOCc1cc[c]o1 + hydrogen atom ([H]) | 119.6 |
| C-H | C=CCOCOCc1c[c]co1 + hydrogen atom ([H]) | 119.9 |
| C-H | C=CCOCOCc1[c]cco1 + hydrogen atom ([H]) | 120.1 |

CC#CCOCOC:

| bond | radicals formed | bond dissociation enthalpy (kcal/mol) |
| --- | --- | --- |
| C-O | [CH2]C#CC + COC[O] | 71.6 |
| C-O | CC#CCOC[O] + methyl radical ([CH3]) | 82.9 |
| C-H | CC#C[CH]OCOC + hydrogen atom ([H]) | 86.0 |
| C-O | [CH2]OCC#CC + methoxy radical (C[O]) | 89.4 |
| C-O | CC#CC[O] + [CH2]OC | 89.6 |
| C-H | [CH2]C#CCOCOC + hydrogen atom ([H]) | 91.1 |
| C-H | [CH2]OCOCC#CC + hydrogen atom ([H]) | 96.9 |
| C-H | CC#CCO[CH]OC + hydrogen atom ([H]) | 97.7 |
| C-C | [C]#CC + [CH2]OCOC | 119.8 |
| C-C | methyl radical ([CH3]) + [C]#CCOCOC | 125.7 |